Reaction enthalpies from bond strengths, computed (isolated molecules, 298.15 K, bond dissociation enthalpies in kcal/mol, machine-learned potential, ±0.5 kcal/mol)

C=CCC(C)CC=O + ClCl (chlorine) -> O=CCCl + C=CCC(C)Cl
Broken: C-C in C=CCC(C)CC=O 81.8, Cl-Cl in ClCl (chlorine) 57.8
Formed: C-Cl in O=CCCl 74.6, C-Cl in C=CCC(C)Cl 85.6
ΔH = 139.6 - 160.2 = -20.6 kcal/mol

NCc1cc(N)nc(-c2ccccc2)c1 + S (hydrogen sulfide) -> NCS + Nc1cccc(-c2ccccc2)n1
Broken: C-C in NCc1cc(N)nc(-c2ccccc2)c1 95.5, S-H in S (hydrogen sulfide) 90.9
Formed: C-S in NCS 69.1, C-H in Nc1cccc(-c2ccccc2)n1 112.1
ΔH = 186.4 - 181.2 = 5.2 kcal/mol

O=CC=CCC(F)(F)F + O (water) -> OC=CCC(F)(F)F + C=O (formaldehyde)
Broken: C-C in O=CC=CCC(F)(F)F 97.0, O-H in O (water) 118.6
Formed: C-O in OC=CCC(F)(F)F 109.9, C-H in C=O (formaldehyde) 88.1
ΔH = 215.6 - 198.0 = 17.6 kcal/mol